**Conformers, computed (gas phase, atoms numbered as in the SMILES, hydrogens last, machine-learned potential, ±0.1 kcal/mol)**

C#CC/C=C(\[SiH3])C1CC1:

conformer: shape | ΔE (kcal/mol)
- 1: C2-C3-C4-C5 -119°; C4-C5-C7-C8 -30° | 0.00
- 2: C2-C3-C4-C5 124°; C4-C5-C7-C8 143° | 0.18

NCc1cccc(N)n1:

- 1: H10-N1-C2-C3 -53°; N1-C2-C3-C4 -125°; C6-C7-N8-H17 28° | 0.00
- 2: H10-N1-C2-C3 62°; N1-C2-C3-C4 72°; C6-C7-N8-H17 -164° | 1.64
- 3: H10-N1-C2-C3 178°; N1-C2-C3-C4 89°; C6-C7-N8-H17 -29° | 2.77

C=C[C@@H](O)NC(C)=O:

- 1: C1-C2-C3-O4 -1°; C2-C3-O4-H13 -174°; C2-C3-N5-C6 177°; C3-N5-C6-C7 174°; hydrogen bond O4-H···O8 2.21 Å | 0.00
- 2: C1-C2-C3-O4 -150°; C2-C3-O4-H13 -172°; C2-C3-N5-C6 178°; C3-N5-C6-C7 173°; hydrogen bond O4-H···O8 2.25 Å | 0.77
- 3: C1-C2-C3-O4 130°; C2-C3-O4-H13 -179°; C2-C3-N5-C6 -178°; C3-N5-C6-C7 178°; hydrogen bond O4-H···O8 2.10 Å | 0.84
- 4: C1-C2-C3-O4 115°; C2-C3-O4-H13 66°; C2-C3-N5-C6 -73°; C3-N5-C6-C7 -177°; hydrogen bond O4-H···O8 2.05 Å | 2.14
- 5: C1-C2-C3-O4 -135°; C2-C3-O4-H13 68°; C2-C3-N5-C6 -78°; C3-N5-C6-C7 -175°; hydrogen bond O4-H···O8 2.02 Å | 2.57

CO/C(CC(C)C)=N\COc1ccccc1:

- 1: C1-O2-C3-C4 5°; O2-C3-C4-C5 -175°; C3-C4-C5-C6 70°; C3-N8-C9-O10 174°; N8-C9-O10-C11 -71° | 0.00
- 2: C1-O2-C3-C4 3°; O2-C3-C4-C5 -173°; C3-C4-C5-C6 72°; C3-N8-C9-O10 178°; N8-C9-O10-C11 72° | 0.27
- 3: C1-O2-C3-C4 0°; O2-C3-C4-C5 173°; C3-C4-C5-C6 166°; C3-N8-C9-O10 179°; N8-C9-O10-C11 -178° | 1.39

CC(=O)OC(=O)CCC(=O)C(C)C:

- 1: C1-C2-O4-C5 43°; C2-O4-C5-O6 18°; O4-C5-C7-C8 156°; C5-C7-C8-C9 -60°; C7-C8-C9-O10 -9° | 0.00
- 2: C1-C2-O4-C5 41°; C2-O4-C5-O6 18°; O4-C5-C7-C8 150°; C5-C7-C8-C9 -63°; C7-C8-C9-O10 7° | 0.22
- 3: C1-C2-O4-C5 168°; C2-O4-C5-O6 149°; O4-C5-C7-C8 -153°; C5-C7-C8-C9 64°; C7-C8-C9-O10 13° | 0.72
- 4: C1-C2-O4-C5 42°; C2-O4-C5-O6 19°; O4-C5-C7-C8 155°; C5-C7-C8-C9 -59°; C7-C8-C9-O10 -9° | 0.82
- 5: C1-C2-O4-C5 31°; C2-O4-C5-O6 23°; O4-C5-C7-C8 29°; C5-C7-C8-C9 54°; C7-C8-C9-O10 8° | 1.24

N#Cc1ccc(C[C@@H](CO)CCO)cc1:

- 1: C5-C6-C7-C8 86°; C6-C7-C8-C9 62°; C7-C8-C9-O10 49°; C8-C9-O10-H23 70°; C7-C8-C11-C12 -62°; hydrogen bond O10-H···O13 1.86 Å | 0.00
- 2: C5-C6-C7-C8 109°; C6-C7-C8-C9 171°; C7-C8-C9-O10 -164°; C8-C9-O10-H23 -69°; C7-C8-C11-C12 170°; hydrogen bond O10-H···O13 1.84 Å | 0.71
- 3: C5-C6-C7-C8 -69°; C6-C7-C8-C9 170°; C7-C8-C9-O10 53°; C8-C9-O10-H23 -175°; C7-C8-C11-C12 -61°; hydrogen bond O13-H···O10 1.86 Å | 1.43
- 4: C5-C6-C7-C8 64°; C6-C7-C8-C9 63°; C7-C8-C9-O10 -162°; C8-C9-O10-H23 168°; C7-C8-C11-C12 172°; hydrogen bond O13-H···O10 1.86 Å | 1.44
- 5: C5-C6-C7-C8 -70°; C6-C7-C8-C9 177°; C7-C8-C9-O10 -157°; C8-C9-O10-H23 -178°; C7-C8-C11-C12 -174°; hydrogen bond O13-H···O10 2.05 Å | 1.68